# Isomers, computed (gas phase, 298.15 K, machine-learned potential, ±0.19 kcal/mol)

## C7H11NO2

isomer: enthalpy above the lowest of these (kcal/mol)
C=C(C)C(=O)/C=C\[C@@H](N)O: 0.0
C=C(C)C(=O)/C=C/[C@@H](N)O: 1.7

## C6H11NO

C=C[C@@H]1C[N@@]1COC: 0.0
C=C[C@@H]1C[N@]1COC: 2.5